Reaction energies, computed (gas phase, 298.15 K, ±2 to 4 kJ/mol)

reaction                                                                                                             type                                             heat of reaction (kJ/mol)
CCc1cccc2cc(S(C)(=O)=O)[nH]c12 + chlorine (ClCl) = CCc1cc(Cl)cc2cc(S(C)(=O)=O)[nH]c12 + hydrogen chloride (Cl)       chlorination of the aromatic ring                -121.6
CCc1cccc2cc(S(C)(=O)=O)[nH]c12 + chlorine (ClCl) = CS(=O)(=O)c1cc2cccc(CCCl)c2[nH]1 + hydrogen chloride (Cl)         chlorination of a saturated carbon               -120.1
OCc1cc(F)n[nH]1 = O=Cc1cc(F)n[nH]1 + hydrogen ([H][H])                                                               loss of hydrogen from the alcohol                63.5
OCc1cc(F)n[nH]1 + methane (C) = methanol (CO) + Cc1cc(F)n[nH]1                                                       exchange of groups with methane                  17.7
C#CCCC(Br)c1ccccc1 + chlorine (ClCl) = C#CCCC(Br)c1cccc(Cl)c1 + hydrogen chloride (Cl)                               chlorination of the aromatic ring                -122.5
C#CCCC(Br)c1ccccc1 + chlorine (ClCl) = C#CC(Cl)CC(Br)c1ccccc1 + hydrogen chloride (Cl)                               chlorination of a saturated carbon               -110.5
CC(C)(C)c1cc(Cl)ccn1 + chlorine (ClCl) = CC(C)(C)c1nccc(Cl)c1Cl + hydrogen chloride (Cl)                             chlorination of the aromatic ring                -92.7
CC(C)(C)c1cc(Cl)ccn1 + methane (C) = ethane (CC) + CC(C)c1cc(Cl)ccn1                                                 exchange of groups with methane                  17.9
CC(=O)Oc1cccc(NC(=O)CN(C)C)c1 + nitric acid (O[N+](=O)[O-]) = CC(=O)Oc1cc(NC(=O)CN(C)C)ccc1[N+](=O)[O-] + water (O)  nitration of the aromatic ring with nitric acid  -115.9
CC(=O)Oc1cccc(NC(=O)CN(C)C)c1 + chlorine (ClCl) = CN(C)CC(=O)Nc1cccc(OC(=O)CCl)c1 + hydrogen chloride (Cl)           chlorination of a saturated carbon               -96.1
CC(C)(C)c1cc(C(C)(C)C)on1 + chlorine (ClCl) = CC(C)(C)c1cc(C(C)(C)CCl)on1 + hydrogen chloride (Cl)                   chlorination of a saturated carbon               -117.2
CC(C)(C)c1cc(C(C)(C)C)on1 + chlorine (ClCl) = CC(C)(C)c1noc(C(C)(C)C)c1Cl + hydrogen chloride (Cl)                   chlorination of the aromatic ring                -101.0